## Electron affinities of radicals, calculated (gas phase, 298.15 K, ±0.5 kcal/mol)

radical: anion; electron affinity (kcal/mol)
NC1C[C](C2CC2)C(=O)O1: NC1C[C-](C2CC2)C(=O)O1; 37.5